**Bond dissociation enthalpy by substituent, computed (isolated molecules, 298.15 K, from a machine-learned potential, ±2 kJ/mol)**

substituent	molecule	product	bond dissociation enthalpy (kJ/mol)
bromo	O=CN1CCN(Br)CC1	O=CN1[CH]CN(Br)CC1 + [H]	393.9
isopropyl	CC(C)N1CCN(C=O)CC1	CC(C)N1C[CH]N(C=O)CC1 + [H]	393.9
vinyl	C=CN1CCN(C=O)CC1	C=CN1C[CH]N(C=O)CC1 + [H]	394.2
ethyl	CCN1CCN(C=O)CC1	CCN1C[CH]N(C=O)CC1 + [H]	394.3
tert-butyl	CC(C)(C)N1CCN(C=O)CC1	CC(C)(C)N1C[CH]N(C=O)CC1 + [H]	394.3
methoxy	CON1CCN(C=O)CC1	CON1C[CH]N(C=O)CC1 + [H]	394.7
aminomethyl	NCN1CCN(C=O)CC1	NCN1C[CH]N(C=O)CC1 + [H]	394.9
cyclopropyl	O=CN1CCN(C2CC2)CC1	O=CN1[CH]CN(C2CC2)CC1 + [H]	394.9
benzyl	O=CN1CCN(Cc2ccccc2)CC1	O=CN1[CH]CN(Cc2ccccc2)CC1 + [H]	395.0
methyl	CN1CCN(C=O)CC1	CN1C[CH]N(C=O)CC1 + [H]	395.0
hydroxymethyl	O=CN1CCN(CO)CC1	O=CN1[CH]CN(CO)CC1 + [H]	395.0
phenyl	O=CN1CCN(c2ccccc2)CC1	O=CN1[CH]CN(c2ccccc2)CC1 + [H]	395.3
acetyl	CC(=O)N1CCN(C=O)CC1	CC(=O)N1C[CH]N(C=O)CC1 + [H]	395.3
chloro	O=CN1CCN(Cl)CC1	O=CN1[CH]CN(Cl)CC1 + [H]	395.4
carbamoyl	NC(=O)N1CCN(C=O)CC1	NC(=O)N1C[CH]N(C=O)CC1 + [H]	395.4
nitro	O=CN1CCN([N+](=O)[O-])CC1	O=CN1[CH]CN([N+](=O)[O-])CC1 + [H]	395.5
dimethylamino	CN(C)N1CCN(C=O)CC1	CN(C)N1C[CH]N(C=O)CC1 + [H]	395.7
methoxycarbonyl	COC(=O)N1CCN(C=O)CC1	COC(=O)N1C[CH]N(C=O)CC1 + [H]	395.7
carboxy	O=CN1CCN(C(=O)O)CC1	O=CN1[CH]CN(C(=O)O)CC1 + [H]	396.1
H	O=CN1CCNCC1	O=CN1[CH]CNCC1 + [H]	396.2
cyano	N#CN1CCN(C=O)CC1	N#CN1C[CH]N(C=O)CC1 + [H]	396.4
methylthio	CSN1CCN(C=O)CC1	CSN1C[CH]N(C=O)CC1 + [H]	396.4
ethynyl	C#CN1CCN(C=O)CC1	C#CN1C[CH]N(C=O)CC1 + [H]	396.8
formyl	O=CN1CCN(C=O)CC1	O=CN1[CH]CN(C=O)CC1 + [H]	397.0
acetoxy	CC(=O)ON1CCN(C=O)CC1	CC(=O)ON1C[CH]N(C=O)CC1 + [H]	397.1
amino	NN1CCN(C=O)CC1	NN1C[CH]N(C=O)CC1 + [H]	397.3
trifluoromethyl	O=CN1CCN(C(F)(F)F)CC1	O=CN1[CH]CN(C(F)(F)F)CC1 + [H]	397.4
fluoro	O=CN1CCN(F)CC1	O=CN1[CH]CN(F)CC1 + [H]	397.8
acetamido	CC(=O)NN1CCN(C=O)CC1	CC(=O)NN1C[CH]N(C=O)CC1 + [H]	398.6
hydroxy	O=CN1CCN(O)CC1	O=CN1[CH]CN(O)CC1 + [H]	399.2
methylsulfonyl	CS(=O)(=O)N1CCN(C=O)CC1	CS(=O)(=O)N1C[CH]N(C=O)CC1 + [H]	404.5
mercapto	O=CN1CCN(S)CC1	O=CN1[CH]CN(S)CC1 + [H]	405.7